## Computed effects of one substituent (gas phase, 298.15 K, ±0.03 eV)

### Hydration of the carbonyl group with O

| substituent | molecule | product | reaction enthalpy (eV) |
| --- | --- | --- | --- |
| methylsulfonyl | C#Cc1cccc(C(=O)CS(C)(=O)=O)c1 | C#Cc1cccc(C(O)(O)CS(C)(=O)=O)c1 | -0.348 |
| methoxycarbonyl | C#Cc1cccc(C(=O)CC(=O)OC)c1 | C#Cc1cccc(C(O)(O)CC(=O)OC)c1 | -0.345 |
| fluoro | C#Cc1cccc(C(=O)CF)c1 | C#Cc1cccc(C(O)(O)CF)c1 | -0.335 |
| carboxy | C#Cc1cccc(C(=O)CC(=O)O)c1 | C#Cc1cccc(C(O)(O)CC(=O)O)c1 | -0.331 |
| amino | C#Cc1cccc(C(=O)CN)c1 | C#Cc1cccc(C(O)(O)CN)c1 | -0.322 |
| bromo | C#Cc1cccc(C(=O)CBr)c1 | C#Cc1cccc(C(O)(O)CBr)c1 | -0.289 |
| methylthio | C#Cc1cccc(C(=O)CSC)c1 | C#Cc1cccc(C(O)(O)CSC)c1 | -0.265 |
| acetamido | C#Cc1cccc(C(=O)CNC(C)=O)c1 | C#Cc1cccc(C(O)(O)CNC(C)=O)c1 | -0.259 |
| phenyl | C#Cc1cccc(C(=O)Cc2ccccc2)c1 | C#Cc1cccc(C(O)(O)Cc2ccccc2)c1 | -0.226 |
| hydroxymethyl | C#Cc1cccc(C(=O)CCO)c1 | C#Cc1cccc(C(O)(O)CCO)c1 | -0.170 |
| H | C#Cc1cccc(C(C)=O)c1 | C#Cc1cccc(C(C)(O)O)c1 | -0.141 |
| tert-butyl | C#Cc1cccc(C(=O)CC(C)(C)C)c1 | C#Cc1cccc(C(O)(O)CC(C)(C)C)c1 | -0.058 |

### Proton affinity

| substituent | molecule | product | proton affinity (eV) |
| --- | --- | --- | --- |
| cyano | N#CN1CC([N+](=O)[O-])CC1=O | N#CN1CC([N+](=O)[O-])CC1=[OH+] | 8.095 |
| trifluoromethyl | O=C1CC([N+](=O)[O-])CN1C(F)(F)F | O=[N+]([O-])C1CC(=[OH+])N(C(F)(F)F)C1 | 8.376 |
| nitro | O=C1CC([N+](=O)[O-])CN1[N+](=O)[O-] | O=[N+]([O-])C1CC(=[OH+])N([N+](=O)[O-])C1 | 8.413 |
| fluoro | O=C1CC([N+](=O)[O-])CN1F | O=[N+]([O-])C1CC(=[OH+])N(F)C1 | 8.460 |
| ethynyl | C#CN1CC([N+](=O)[O-])CC1=O | C#CN1CC([N+](=O)[O-])CC1=[OH+] | 8.732 |
| bromo | O=C1CC([N+](=O)[O-])CN1Br | O=[N+]([O-])C1CC(=[OH+])N(Br)C1 | 8.747 |
| methylsulfonyl | CS(=O)(=O)N1CC([N+](=O)[O-])CC1=O | CS(=O)(=O)N1CC([N+](=O)[O-])CC1=[OH+] | 8.758 |
| acetoxy | CC(=O)ON1CC([N+](=O)[O-])CC1=O | CC(=O)ON1CC([N+](=O)[O-])CC1=[OH+] | 8.828 |
| vinyl | C=CN1CC([N+](=O)[O-])CC1=O | C=CN1CC([N+](=O)[O-])CC1=[OH+] | 8.882 |
| hydroxymethyl | O=C1CC([N+](=O)[O-])CN1CO | O=[N+]([O-])C1CC(=[OH+])N(CO)C1 | 8.972 |
| methoxycarbonyl | COC(=O)N1CC([N+](=O)[O-])CC1=O | COC(=O)N1CC([N+](=O)[O-])CC1=[OH+] | 9.090 |
| aminomethyl | NCN1CC([N+](=O)[O-])CC1=O | NCN1CC([N+](=O)[O-])CC1=[OH+] | 9.395 |